Computed isomers (isolated molecules, 298.15 K)

C14H28NO3PS (±1.3 kJ/mol):

isomer: relative enthalpy (kJ/mol)
CCCC(=O)[C@@]1(C)CCC[C@H](P(C)C)[C@@H](S(N)(=O)=O)C1: 2
CCCC(=O)[C@@]1(C)CCC[C@@H](P(C)C)[C@H](S(N)(=O)=O)C1: 0
CCCC(=O)[C@@]1(C)CCC[C@H](P(C)C)[C@H](S(N)(=O)=O)C1: 0
CCCC(=O)[C@@]1(C)CCC[C@@H](P(C)C)[C@@H](S(N)(=O)=O)C1: 9

C20H28N2S2 (±1.4 kJ/mol):

C#C[C@@]1([C@@H](C)CCN)CC[C@@H](S[C@@H]2C[C@@H]2Cc2cccnc2)CS1: 3
C#C[C@@]1([C@@H](C)CCN)CC[C@@H](S[C@H]2C[C@@H]2Cc2cccnc2)CS1: 0

C9H16OS (±0.9 kJ/mol):

CSCC(=O)/C=C/CC(C)C: 0
CSCC(=O)/C=C\CC(C)C: 7

C12H14N2 (±3 kJ/mol):

CCc1ccc2ccc(CN)cc2n1: 48
Cc1ccc2ccc(N(C)C)cc2n1: 80
Cc1ccc2ccc(N(C)C)nc2c1: 59
CC(C)c1cc(-c2ccccc2)[nH]n1: 92
CC(C)c1cc(-c2ccccc2)n[nH]1: 91
CCc1ccc2ccc(CN)nc2c1: 46
CC(C)c1ccc2ccc(N)cc2n1: 18
CC(C)c1ccc2ccc(N)nc2c1: 0

C4H10BNO4 (±1.9 kJ/mol):

CCN[C@@H](B(O)O)C(=O)O: 3
NC(=O)[C@@H](CO)CB(O)O: 0
OB(O)[C@@]1(O)NCCCO1: 91
CC(=O)O[C@@H](CN)B(O)O: 31
O=N[C@@H](CCCO)B(O)O: 295

C9H13NOSi (±0.9 kJ/mol):

Nc1ccc(/C=C(\O)C[SiH3])cc1: 0
Nc1ccc(/C=C(/O)C[SiH3])cc1: 7